# Conformers of NN[C@H]1C[C@H]1NCCO (computed, gas phase, atoms numbered as in the SMILES, hydrogens last, from a machine-learned potential, ±0.1 kcal/mol)

| conformer | shape | ΔE (kcal/mol) |
| --- | --- | --- |
| 1 | H10-N1-N2-C3 -30°; N1-N2-C3-C4 77°; C4-C5-N6-C7 173°; C5-N6-C7-C8 -60°; N6-C7-C8-O9 -63° | 0.00 |
| 2 | H10-N1-N2-C3 -32°; N1-N2-C3-C4 -165°; C4-C5-N6-C7 165°; C5-N6-C7-C8 86°; N6-C7-C8-O9 54°; hydrogen bond O9-H···N6 2.21 Å | 1.83 |
| 3 | H10-N1-N2-C3 -36°; N1-N2-C3-C4 -159°; C4-C5-N6-C7 -77°; C5-N6-C7-C8 174°; N6-C7-C8-O9 -65° | 2.23 |
| 4 | H10-N1-N2-C3 155°; N1-N2-C3-C4 -166°; C4-C5-N6-C7 -68°; C5-N6-C7-C8 -167°; N6-C7-C8-O9 57°; hydrogen bond O9-H···N6 2.23 Å | 2.76 |